## Bond dissociation enthalpy by substituent (computed, isolated molecules, 298.15 K, ±2 kJ/mol)

| substituent | molecule | product | bond dissociation enthalpy (kJ/mol) |
| --- | --- | --- | --- |
| acetyl | CC(=O)COCOCc1ccccc1 | CC(=O)CO[CH]OCc1ccccc1 + [H] | 401.7 |
| cyclobutyl | c1ccc(COCOCC2CCC2)cc1 | [CH](OCc1ccccc1)OCC1CCC1 + [H] | 404.8 |
| allyl | C=CCCOCOCc1ccccc1 | C=CCCO[CH]OCc1ccccc1 + [H] | 405.0 |
| 4-pyridyl | c1ccc(COCOCc2ccncc2)cc1 | [CH](OCc1ccccc1)OCc1ccncc1 + [H] | 405.1 |
| formyl | O=CCOCOCc1ccccc1 | O=CCO[CH]OCc1ccccc1 + [H] | 405.1 |
| 4-aminophenyl | Nc1ccc(COCOCc2ccccc2)cc1 | Nc1ccc(CO[CH]OCc2ccccc2)cc1 + [H] | 407.1 |
| H | COCOCc1ccccc1 | CO[CH]OCc1ccccc1 + [H] | 407.4 |
| dimethylamino | CN(C)COCOCc1ccccc1 | CN(C)CO[CH]OCc1ccccc1 + [H] | 409.3 |

| substituent | molecule | product | bond dissociation enthalpy (kJ/mol) |
| --- | --- | --- | --- |
| isopropyl | CC(C)CC(C)(C)S(C)(=O)=O | [CH2]C(C)(CC(C)C)S(C)(=O)=O + [H] | 416.0 |
| tert-butyl | CC(C)(C)CC(C)(C)S(C)(=O)=O | [CH2]C(C)(CC(C)(C)C)S(C)(=O)=O + [H] | 417.1 |
| vinyl | C=CCC(C)(C)S(C)(=O)=O | [CH2]C(C)(CC=C)S(C)(=O)=O + [H] | 420.2 |
| trifluoromethyl | CC(C)(CC(F)(F)F)S(C)(=O)=O | [CH2]C(C)(CC(F)(F)F)S(C)(=O)=O + [H] | 420.4 |
| methyl | CCC(C)(C)S(C)(=O)=O | [CH2]C(C)(CC)S(C)(=O)=O + [H] | 420.6 |
| benzyl | CC(C)(CCc1ccccc1)S(C)(=O)=O | [CH2]C(C)(CCc1ccccc1)S(C)(=O)=O + [H] | 420.7 |
| acetyl | CC(=O)CC(C)(C)S(C)(=O)=O | [CH2]C(C)(CC(C)=O)S(C)(=O)=O + [H] | 422.1 |
| formyl | CC(C)(CC=O)S(C)(=O)=O | [CH2]C(C)(CC=O)S(C)(=O)=O + [H] | 422.2 |
| methoxy | COCC(C)(C)S(C)(=O)=O | [CH2]C(C)(COC)S(C)(=O)=O + [H] | 422.4 |
| methylsulfonyl | CC(C)(CS(C)(=O)=O)S(C)(=O)=O | [CH2]C(C)(CS(C)(=O)=O)S(C)(=O)=O + [H] | 422.4 |
| cyclopropyl | CC(C)(CC1CC1)S(C)(=O)=O | [CH2]C(C)(CC1CC1)S(C)(=O)=O + [H] | 422.5 |
| H | CC(C)(C)S(C)(=O)=O | [CH2]C(C)(C)S(C)(=O)=O + [H] | 422.8 |
| carboxy | CC(C)(CC(=O)O)S(C)(=O)=O | [CH2]C(C)(CC(=O)O)S(C)(=O)=O + [H] | 422.8 |
| amino | CC(C)(CN)S(C)(=O)=O | [CH2]C(C)(CN)S(C)(=O)=O + [H] | 422.9 |
| fluoro | CC(C)(CF)S(C)(=O)=O | [CH2]C(C)(CF)S(C)(=O)=O + [H] | 422.9 |
| nitro | CC(C)(C[N+](=O)[O-])S(C)(=O)=O | [CH2]C(C)(C[N+](=O)[O-])S(C)(=O)=O + [H] | 422.9 |
| dimethylamino | CN(C)CC(C)(C)S(C)(=O)=O | [CH2]C(C)(CN(C)C)S(C)(=O)=O + [H] | 423.2 |
| bromo | CC(C)(CBr)S(C)(=O)=O | [CH2]C(C)(CBr)S(C)(=O)=O + [H] | 423.5 |
| ethynyl | C#CCC(C)(C)S(C)(=O)=O | C#CCC([CH2])(C)S(C)(=O)=O + [H] | 423.6 |
| phenyl | CC(C)(Cc1ccccc1)S(C)(=O)=O | [CH2]C(C)(Cc1ccccc1)S(C)(=O)=O + [H] | 423.6 |
| methylthio | CSCC(C)(C)S(C)(=O)=O | [CH2]C(C)(CSC)S(C)(=O)=O + [H] | 423.7 |
| acetoxy | CC(=O)OCC(C)(C)S(C)(=O)=O | [CH2]C(C)(COC(C)=O)S(C)(=O)=O + [H] | 423.8 |
| mercapto | CC(C)(CS)S(C)(=O)=O | [CH2]C(C)(CS)S(C)(=O)=O + [H] | 423.8 |
| hydroxy | CC(C)(CO)S(C)(=O)=O | [CH2]C(C)(CO)S(C)(=O)=O + [H] | 423.8 |
| chloro | CC(C)(CCl)S(C)(=O)=O | [CH2]C(C)(CCl)S(C)(=O)=O + [H] | 424.0 |
| hydroxymethyl | CC(C)(CCO)S(C)(=O)=O | [CH2]C(C)(CCO)S(C)(=O)=O + [H] | 424.0 |
| cyano | CC(C)(CC#N)S(C)(=O)=O | [CH2]C(C)(CC#N)S(C)(=O)=O + [H] | 424.2 |
| acetamido | CC(=O)NCC(C)(C)S(C)(=O)=O | [CH2]C(C)(CNC(C)=O)S(C)(=O)=O + [H] | 425.1 |
| methoxycarbonyl | COC(=O)CC(C)(C)S(C)(=O)=O | [CH2]C(C)(CC(=O)OC)S(C)(=O)=O + [H] | 425.2 |
| ethyl | CCCC(C)(C)S(C)(=O)=O | [CH2]C(C)(CCC)S(C)(=O)=O + [H] | 425.2 |
| aminomethyl | CC(C)(CCN)S(C)(=O)=O | [CH2]C(C)(CCN)S(C)(=O)=O + [H] | 427.0 |
| carbamoyl | CC(C)(CC(N)=O)S(C)(=O)=O | [CH2]C(C)(CC(N)=O)S(C)(=O)=O + [H] | 428.3 |